## Bonds broken and formed (computed, isolated molecules, 298.15 K, bond dissociation enthalpies in kcal/mol, ±0.5 kcal/mol)

Cc1ccc(CC(N)O)cc1 + Br (hydrogen bromide) -> Cc1ccc(Br)cc1 + CC(N)O; broken C-C in Cc1ccc(CC(N)O)cc1 105.2, Br-H in Br (hydrogen bromide) 87.2; formed C-Br in Cc1ccc(Br)cc1 82.4, C-H in CC(N)O 102.5; ΔH 192.4 - 184.9 = 7.5 kcal/mol

N#CC(O)CBr + F (hydrogen fluoride) -> N#CC(F)CBr + O (water); broken C-O in N#CC(O)CBr 84.6, F-H in F (hydrogen fluoride) 136.3; formed C-F in N#CC(F)CBr 98.7, O-H in O (water) 118.6; ΔH 220.9 - 217.3 = 3.6 kcal/mol

N#CC(O)CCCO + N (ammonia) -> NCCCO + N#CCO; broken C-C in N#CC(O)CCCO 81.4, N-H in N (ammonia) 107.2; formed C-N in NCCCO 88.5, C-H in N#CCO 86.7; ΔH 188.6 - 175.2 = 13.4 kcal/mol

N#CC(O)COC(F)(F)F + O (water) -> OC(O)COC(F)(F)F + C#N (hydrogen cyanide); broken C-C in N#CC(O)COC(F)(F)F 111.2, O-H in O (water) 118.6; formed C-O in OC(O)COC(F)(F)F 98.8, C-H in C#N (hydrogen cyanide) 126.3; ΔH 229.8 - 225.1 = 4.7 kcal/mol

N#CC(O)C[SiH3] + ClCl (chlorine) -> [SiH3]CCl + N#CC(O)Cl; broken C-C in N#CC(O)C[SiH3] 75.4, Cl-Cl in ClCl (chlorine) 57.8; formed C-Cl in [SiH3]CCl 80.0, C-Cl in N#CC(O)Cl 68.8; ΔH 133.2 - 148.8 = -15.6 kcal/mol

N#CC(O)Cc1ccco1 + [H][H] (hydrogen) -> N#CCO + Cc1ccco1 (2-methylfuran); broken C-C in N#CC(O)Cc1ccco1 63.7, H-H in [H][H] (hydrogen) 104.1; formed C-H in N#CCO 86.7, C-H in Cc1ccco1 (2-methylfuran) 87.0; ΔH 167.8 - 173.7 = -5.9 kcal/mol

N#CCC(O)CCc1ccccc1 + Cl (hydrogen chloride) -> OC(CCl)CCc1ccccc1 + C#N (hydrogen cyanide); broken C-C in N#CCC(O)CCc1ccccc1 121.7, Cl-H in Cl (hydrogen chloride) 103.0; formed C-Cl in OC(CCl)CCc1ccccc1 86.5, C-H in C#N (hydrogen cyanide) 126.3; ΔH 224.7 - 212.8 = 11.9 kcal/mol